Enthalpies of isomers, computed (isolated molecules, 298.15 K)

C13H15ClN6OS (±0.014 eV):

| isomer | enthalpy above the lowest of these (eV) |
| --- | --- |
| O=C(N[C@H]1[C@H]2C[C@H]2S[C@H]1Cl)[C@@H](Cn1ccnc1)n1cnnc1 | 0.000 |
| O=C(N[C@H]1[C@H]2C[C@H]2S[C@@H]1Cl)[C@@H](Cn1ccnc1)n1cnnc1 | 0.101 |

C16H17ClO (±0.03 eV):

| isomer | enthalpy above the lowest of these (eV) |
| --- | --- |
| Cc1ccc(C[C@H](CO)c2ccc(Cl)cc2)cc1 | 0.000 |
| Cc1ccc(CC[C@H](Cl)Oc2ccccc2)cc1 | 0.066 |
| Cc1ccc([C@H](Cl)CCOc2ccccc2)cc1 | 0.198 |

C17H21NO3 (±0.04 eV):

| isomer | enthalpy above the lowest of these (eV) |
| --- | --- |
| O=C(O)[C@H]1C[C@H]2C[C@@H](C(=O)Nc3ccccc3)CC[C@@H]2C1 | 0.000 |
| COC(=O)[C@]12CCCN(C(C)=O)[C@H]1c1ccccc1CC2 | 0.358 |
| C#C[C@H]1[C@@H](CO)CCCC[C@]1(N)OC(=O)c1ccccc1 | 2.684 |

C5H8F3NO2 (±0.009 eV):

| isomer | enthalpy above the lowest of these (eV) |
| --- | --- |
| OCC/C=N/COC(F)(F)F | 0.000 |
| OCC/C=N\COC(F)(F)F | 0.281 |